Calculated conformers (gas phase, atoms numbered as in the SMILES, hydrogens last, ±0.4 kJ/mol)

**CC(C)[C@@]1([C@H](C)O)CS[C@@](C(N)=O)(C(F)(F)F)[C@@H](Cl)C1**

conformer: shape, relative energy (kJ/mol)
1: C1-C2-C4-C5 56°; C2-C4-C5-C6 -170°; C4-C5-O7-H32 169°; S9-C10-C11-N12 84°; C10-C11-N12-H35 -7°, 0.00
2: C1-C2-C4-C5 -57°; C2-C4-C5-C6 -164°; C4-C5-O7-H32 -66°; S9-C10-C11-N12 84°; C10-C11-N12-H35 -171°, 1.92
3: C1-C2-C4-C5 67°; C2-C4-C5-C6 -165°; C4-C5-O7-H32 105°; S9-C10-C11-N12 85°; C10-C11-N12-H35 -171°, 2.37
4: C1-C2-C4-C5 -47°; C2-C4-C5-C6 -56°; C4-C5-O7-H32 179°; S9-C10-C11-N12 82°; C10-C11-N12-H35 -171°, 3.82
5: C1-C2-C4-C5 50°; C2-C4-C5-C6 53°; C4-C5-O7-H32 74°; S9-C10-C11-N12 25°; C10-C11-N12-H35 169°; C2 on C4 axial; C5 on C4 equatorial; C11 on C10 axial; C14 on C10 equatorial; Cl19 on C18 axial, 5.01

**CC(C)(C)CBc1ccc(N)cc1**

1: C1-C2-C5-B6 180°; C2-C5-B6-C7 -179°; C5-B6-C7-C8 180°; C9-C10-N11-H28 24°, 0.00
2: C1-C2-C5-B6 -176°; C2-C5-B6-C7 160°; C5-B6-C7-C8 179°; C9-C10-N11-H28 24°, 0.22
3: C1-C2-C5-B6 -60°; C2-C5-B6-C7 112°; C5-B6-C7-C8 -3°; C9-C10-N11-H28 159°, 2.19